Electron affinities of radicals, calculated (gas phase, 298.15 K, ±0.5 kcal/mol):

{"radical": "C=C(OC)C1=N[N]N=C1", "anion": "C=C(OC)c1cn[n-]n1", "electron_affinity_kcal_per_mol": 75.3}
{"radical": "C=C(OC)C1=NC=N[N]1", "anion": "C=C(OC)c1ncn[n-]1", "electron_affinity_kcal_per_mol": 73.7}
{"radical": "C=C([S])c1cc(S)co1", "anion": "C=C([S-])c1cc(S)co1", "electron_affinity_kcal_per_mol": 58.2}
{"radical": "C=C(S)c1cc([S])co1", "anion": "C=C(S)c1cc([S-])co1", "electron_affinity_kcal_per_mol": 54.7}
{"radical": "C=C(c1cc(OC(F)(F)F)n(CC[O])c1C)[Si](C)(C)C", "anion": "C=C(c1cc(OC(F)(F)F)n(CC[O-])c1C)[Si](C)(C)C", "electron_affinity_kcal_per_mol": 59.0}